Calculated reaction enthalpies from bond strengths (gas phase, 298.15 K, bond dissociation enthalpies in kJ/mol, ±1.9 kJ/mol)

OCCSCCO + methane, C -> methanol, CO + CCSCCO: ΔH 29.5 kJ/mol
  broken: O-C in OCCSCCO 395.5, C-H in methane, C 438.0
  formed: O-C in methanol, CO 384.1, C-H in CCSCCO 419.9